Vibrations of CC(C)(C/C=N\O)c1nccc(CN)n1, C10H16N4O, computed (isolated molecules, harmonic):

Vibrational wavenumbers, cm⁻¹: 4, 35, 52, 77, 109, 135, 168, 180, 225, 235, 272, 278, 282, 316, 332, 360, 381, 398, 425, 467, 478, 539, 567, 613, 672, 690, 731, 825, 832, 846, 890, 906, 913, 926, 938, 959, 965, 969, 1006, 1011, 1040, 1081, 1114, 1124, 1162, 1183, 1193, 1216, 1249, 1255, 1278, 1320, 1346, 1352, 1377, 1390, 1394, 1400, 1412, 1435, 1474, 1477, 1488, 1489, 1496, 1505, 1522, 1609, 1623, 1672, 1709, 3029, 3044, 3050, 3070, 3102, 3109, 3117, 3119, 3128, 3141, 3171, 3189, 3206, 3495, 3577, 3848
Zero-point energy: 164.1 kcal/mol
Entropy at 298.15 K (vibrations below 60 cm^-1 counted as 60): 518.5 J/(mol K)
Rotational constants (GHz): 0.999, 0.352, 0.331